**Conformers (calculated, isolated molecules, atoms numbered as in the SMILES, hydrogens last, ±0.4 kJ/mol)**

C[C@@]1(S(C)(=O)=O)SC[C@@H](N[C@H](O)c2ccccc2)[C@H]1C#N:

{"conformer": "1", "shape": "C1-C2-S3-C4 68°; C8-C9-N10-C11 -162°; C9-N10-C11-O12 -57°; N10-C11-O12-H33 -178°; N10-C11-C13-C14 79°", "delta_e_kj_per_mol": 0.0}
{"conformer": "2", "shape": "C1-C2-S3-C4 -54°; C8-C9-N10-C11 -163°; C9-N10-C11-O12 -58°; N10-C11-O12-H33 -171°; N10-C11-C13-C14 75°", "delta_e_kj_per_mol": 6.2}
{"conformer": "3", "shape": "C1-C2-S3-C4 63°; C8-C9-N10-C11 -65°; C9-N10-C11-O12 84°; N10-C11-O12-H33 37°; N10-C11-C13-C14 115°", "delta_e_kj_per_mol": 7.0}
{"conformer": "4", "shape": "C1-C2-S3-C4 -54°; C8-C9-N10-C11 -146°; C9-N10-C11-O12 64°; N10-C11-O12-H33 180°; N10-C11-C13-C14 103°", "delta_e_kj_per_mol": 8.5}
{"conformer": "5", "shape": "C1-C2-S3-C4 68°; C8-C9-N10-C11 -167°; C9-N10-C11-O12 -169°; N10-C11-O12-H33 45°; N10-C11-C13-C14 -91°", "delta_e_kj_per_mol": 11.6}

CN(C)[C@@H]1C=C1CCO:

{"conformer": "1", "shape": "C1-N2-C4-C5 -63°; C5-C6-C7-C8 -122°; C6-C7-C8-O9 53°; C7-C8-O9-H22 -66°; hydrogen bond O9-H···N2 2.00 Å", "delta_e_kj_per_mol": 0.0}
{"conformer": "2", "shape": "C1-N2-C4-C5 152°; C5-C6-C7-C8 116°; C6-C7-C8-O9 -64°; C7-C8-O9-H22 56°", "delta_e_kj_per_mol": 16.9}
{"conformer": "3", "shape": "C1-N2-C4-C5 34°; C5-C6-C7-C8 -12°; C6-C7-C8-O9 -63°; C7-C8-O9-H22 55°", "delta_e_kj_per_mol": 18.2}
{"conformer": "4", "shape": "C1-N2-C4-C5 -80°; C5-C6-C7-C8 -101°; C6-C7-C8-O9 -177°; C7-C8-O9-H22 -178°", "delta_e_kj_per_mol": 20.5}

C=CO[C@@H](/C=C/C)C(C)=O:

{"conformer": "1", "shape": "C1-C2-O3-C4 3°; C2-O3-C4-C5 169°; O3-C4-C5-C6 5°; O3-C4-C8-C9 -31°", "delta_e_kj_per_mol": 0.0}
{"conformer": "2", "shape": "C1-C2-O3-C4 1°; C2-O3-C4-C5 170°; O3-C4-C5-C6 -136°; O3-C4-C8-C9 -35°", "delta_e_kj_per_mol": 2.6}
{"conformer": "3", "shape": "C1-C2-O3-C4 2°; C2-O3-C4-C5 167°; O3-C4-C5-C6 143°; O3-C4-C8-C9 -32°", "delta_e_kj_per_mol": 4.0}
{"conformer": "4", "shape": "C1-C2-O3-C4 -7°; C2-O3-C4-C5 82°; O3-C4-C5-C6 7°; O3-C4-C8-C9 -23°", "delta_e_kj_per_mol": 4.9}